Enthalpies of isomers of C10H15N3OS, calculated (gas phase, 298.15 K, from a machine-learned potential, ±3 kJ/mol)

isomer: enthalpy above the lowest of these (kJ/mol)
- O=C(NC1CCCCCC1)c1ncns1: 0
- c1nsnc1O[C@H]1CCC[C@@H]2CCN[C@@H]21: 84
- c1noc(N[C@H]2C[C@@H]3CCSC[C@H]3C2)n1: 121